Calculated vibrations (gas phase, harmonic)

CC(C)CN(C)C(=O)CC(F)(F)F, C8H14F3NO

Harmonic vibrations (cm^-1): 34, 40, 50, 73, 101, 124, 159, 178, 225, 246, 270, 280, 313, 336, 370, 404, 435, 460, 524, 538, 552, 588, 630, 737, 816, 836, 867, 901, 935, 952, 964, 981, 1022, 1089, 1130, 1147, 1165, 1178, 1206, 1213, 1261, 1282, 1303, 1332, 1343, 1377, 1380, 1405, 1410, 1428, 1454, 1477, 1482, 1492, 1497, 1499, 1502, 1512, 1518, 1544, 1720, 3017, 3030, 3033, 3036, 3043, 3101, 3103, 3106, 3112, 3114, 3116, 3128, 3164, 3181
Zero-point energy: 583.6 kJ/mol
Entropy at 298.15 K (vibrations below 60 cm^-1 counted as 60): 501.2 J/(mol K)
Rotational constants (GHz): 1.463, 0.436, 0.429

C/N=C(/C[S@](C)=O)c1ccco1, C8H11NO2S

Harmonic vibrations (cm^-1): 22, 47, 100, 126, 150, 175, 198, 217, 246, 268, 319, 334, 369, 418, 527, 538, 606, 652, 692, 708, 750, 765, 853, 858, 901, 907, 926, 955, 978, 1033, 1045, 1082, 1101, 1110, 1114, 1170, 1198, 1204, 1257, 1272, 1334, 1338, 1425, 1437, 1442, 1444, 1470, 1488, 1512, 1516, 1598, 1674, 3033, 3052, 3068, 3107, 3127, 3135, 3161, 3163, 3255, 3268, 3290
Zero-point energy: 475.7 kJ/mol
Entropy at 298.15 K (vibrations below 60 cm^-1 counted as 60): 460.1 J/(mol K)
Rotational constants (GHz): 1.254, 0.638, 0.470

N#CCC[C@](N)(O)CO, C5H10N2O2

Harmonic vibrations (cm^-1): 74, 121, 155, 203, 222, 275, 313, 357, 370, 383, 392, 438, 480, 504, 577, 600, 753, 840, 886, 894, 954, 991, 1042, 1064, 1104, 1120, 1144, 1212, 1228, 1268, 1337, 1358, 1369, 1398, 1418, 1453, 1480, 1489, 1508, 1673, 2290, 3053, 3062, 3071, 3112, 3114, 3122, 3502, 3582, 3773, 3805
Zero-point energy: 418.3 kJ/mol
Entropy at 298.15 K (vibrations below 60 cm^-1 counted as 60): 397.9 J/(mol K)
Rotational constants (GHz): 2.373, 1.310, 1.037

Cc1ccc(CSSCP(C)C)cc1, C11H17PS2

Harmonic vibrations (cm^-1): 20, 33, 36, 46, 66, 83, 120, 138, 164, 177, 190, 197, 239, 251, 258, 292, 331, 355, 378, 415, 466, 533, 536, 649, 657, 676, 705, 721, 734, 749, 759, 760, 833, 834, 847, 852, 890, 911, 922, 961, 970, 983, 1010, 1040, 1065, 1124, 1126, 1157, 1190, 1202, 1228, 1242, 1266, 1319, 1327, 1333, 1347, 1418, 1433, 1443, 1464, 1467, 1468, 1477, 1479, 1497, 1501, 1554, 1622, 1663, 3032, 3034, 3039, 3052, 3055, 3106, 3118, 3118, 3122, 3123, 3125, 3127, 3128, 3166, 3167, 3183, 3186
Zero-point energy: 664.4 kJ/mol
Entropy at 298.15 K (vibrations below 60 cm^-1 counted as 60): 561.9 J/(mol K)
Rotational constants (GHz): 0.566, 0.402, 0.271

O/C(=C\c1ccco1)CF, C7H7FO2

Harmonic vibrations (cm^-1): 65, 91, 126, 139, 217, 316, 352, 487, 531, 536, 586, 600, 688, 732, 796, 800, 832, 879, 896, 914, 958, 1032, 1050, 1096, 1103, 1169, 1178, 1241, 1264, 1282, 1340, 1384, 1418, 1470, 1510, 1546, 1622, 1742, 3057, 3106, 3233, 3262, 3273, 3297, 3740
Zero-point energy: 340.7 kJ/mol
Entropy at 298.15 K (vibrations below 60 cm^-1 counted as 60): 392.5 J/(mol K)
Rotational constants (GHz): 3.547, 0.721, 0.602